# Vibrations, calculated (gas phase, harmonic)

## CSC[C@](N)(O)SC, C4H11NOS2

Vibrational wavenumbers, cm⁻¹: 78, 98, 143, 162, 173, 196, 216, 257, 303, 346, 353, 398, 438, 497, 549, 623, 727, 740, 798, 849, 877, 937, 977, 981, 986, 1014, 1100, 1126, 1216, 1271, 1317, 1350, 1356, 1392, 1450, 1472, 1478, 1495, 1503, 1651, 3044, 3046, 3052, 3121, 3132, 3139, 3151, 3156, 3489, 3581, 3703
Zero-point energy: 97.9 kcal/mol
Entropy at 298.15 K (vibrations below 60 cm^-1 counted as 60): 420.9 J/(mol K)
Rotational constants (GHz): 1.819, 1.159, 0.895

## CSC[C@](N)(O)c1cccs1, C7H11NOS2

Vibrational wavenumbers, cm⁻¹: 51, 65, 101, 148, 182, 198, 216, 251, 313, 338, 347, 376, 448, 476, 510, 560, 570, 644, 675, 716, 724, 764, 799, 848, 862, 869, 880, 920, 938, 978, 1012, 1052, 1082, 1100, 1116, 1154, 1222, 1258, 1270, 1355, 1365, 1384, 1393, 1446, 1472, 1484, 1493, 1579, 1663, 3050, 3056, 3120, 3142, 3154, 3217, 3232, 3252, 3498, 3586, 3709
Zero-point energy: 109.6 kcal/mol
Entropy at 298.15 K (vibrations below 60 cm^-1 counted as 60): 447.4 J/(mol K)
Rotational constants (GHz): 1.145, 0.728, 0.593

## C[Si](C)(C)[C@](N)(O)CC1CC1, C8H19NOSi

Vibrational wavenumbers, cm⁻¹: 50, 58, 104, 138, 147, 152, 163, 172, 188, 200, 210, 220, 264, 281, 310, 350, 356, 365, 379, 441, 535, 598, 663, 682, 697, 702, 765, 767, 791, 814, 839, 854, 864, 866, 877, 889, 926, 962, 1040, 1050, 1056, 1085, 1100, 1144, 1167, 1208, 1229, 1274, 1282, 1286, 1292, 1294, 1340, 1359, 1432, 1458, 1463, 1464, 1470, 1472, 1474, 1477, 1483, 1518, 1670, 2997, 3026, 3027, 3029, 3075, 3106, 3107, 3109, 3114, 3117, 3119, 3137, 3148, 3161, 3225, 3241, 3475, 3573, 3803
Zero-point energy: 164.1 kcal/mol
Entropy at 298.15 K (vibrations below 60 cm^-1 counted as 60): 506.4 J/(mol K)
Rotational constants (GHz): 1.364, 0.651, 0.597

## C[Si](C)(C)[C@](N)(O)Cc1ccncc1, C10H18N2OSi

Vibrational wavenumbers, cm⁻¹: 38, 44, 68, 84, 121, 141, 153, 158, 170, 184, 199, 206, 257, 262, 271, 322, 341, 357, 389, 396, 426, 466, 524, 562, 635, 678, 683, 704, 704, 714, 762, 767, 772, 815, 836, 861, 866, 870, 872, 898, 912, 943, 986, 1006, 1008, 1026, 1092, 1102, 1135, 1225, 1237, 1241, 1248, 1284, 1285, 1291, 1292, 1305, 1372, 1399, 1446, 1458, 1463, 1464, 1468, 1472, 1480, 1484, 1530, 1606, 1645, 1663, 3028, 3028, 3030, 3056, 3107, 3108, 3110, 3112, 3118, 3118, 3124, 3170, 3171, 3189, 3191, 3474, 3574, 3757
Zero-point energy: 168.1 kcal/mol
Entropy at 298.15 K (vibrations below 60 cm^-1 counted as 60): 541.5 J/(mol K)
Rotational constants (GHz): 1.404, 0.315, 0.303